Computed electron affinities of radicals (gas phase, 298.15 K, from a machine-learned potential, ±0.02 eV)

radical	anion	electron affinity (eV)
C=CC=C(CF)C([O])=O	C=CC=C(CF)C(=O)[O-]	3.854